Calculated positions (nm), a relaxed molecule. Atoms in the order of the SMILES, hydrogens last

atom x y z
C1 -0.0311 -0.2550 0.1438
C2 -0.0068 -0.1739 0.0198
O3 -0.0832 -0.1790 -0.0747
C4 0.1169 -0.0880 0.0203
C5 0.1322 0.0089 -0.0965
C6 0.0261 0.1171 -0.1169
O7 -0.0883 0.0719 -0.1880
C8 -0.0208 0.1887 0.0099
N9 -0.1016 0.1005 0.0911
O10 -0.0881 0.3083 -0.0266
H11 -0.0600 -0.1864 0.2234
H12 -0.1107 -0.3268 0.1267
H13 0.0599 -0.3058 0.1757
H14 0.1196 -0.0360 0.1159
H15 0.2021 -0.1569 0.0207
H16 0.1389 -0.0469 -0.1900
H17 0.2281 0.0595 -0.0838
H18 0.0711 0.1944 -0.1794
H19 -0.0989 -0.0223 -0.1681
H20 0.0653 0.2212 0.0686
H21 -0.1398 0.1536 0.1681
H22 -0.1802 0.0690 0.0352
H23 -0.1510 0.2839 -0.0954

Bonds of each atom but hydrogen, with their lengths:
C1: C2 0.1501, H11 0.1090, H12 0.1086, H13 0.1090
C2: C1 0.1501, O3 0.1216, C4 0.1506
O3: C2 0.1216
C4: C2 0.1506, C5 0.1525, H14 0.1089, H15 0.1096
C5: C4 0.1525, C6 0.1529, H16 0.1091, H17 0.1092
C6: C5 0.1529, O7 0.1421, C8 0.1530, H18 0.1091
O7: C6 0.1421, H19 0.0969
C8: C6 0.1530, N9 0.1446, O10 0.1420, H20 0.1092
N9: C8 0.1446, H21 0.1010, H22 0.1015
O10: C8 0.1420, H23 0.0964

Double bond: C2=O3

C6 [C@@H]: H18, O7, C8 clockwise seen from C5
C8 [C@H]: H20, N9, O10 anticlockwise seen from C6

SMILES: CC(=O)CC[C@@H](O)[C@H](N)O